Distorted molecules: calculated positions (Å) and forces (eV/Å, ±0.009); atoms in the order of the SMILES, hydrogens last

**CO[C@H]1CC[C@@H](C(C)(C)C)CC1**

Energy above the relaxed shape: 7.289 eV

{"atoms": ["C", "O", "C", "C", "C", "C", "C", "C", "C", "C", "C", "C", "H", "H", "H", "H", "H", "H", "H", "H", "H", "H", "H", "H", "H", "H", "H", "H", "H", "H", "H", "H", "H", "H"],
 "positions": [[4.003, -0.68, -1.653], [3.322, 0.019, -0.488], [1.75, 0.287, -0.97], [1.003, -1.015, -0.857], [-0.458, -0.668, -1.283], [-1.03, 0.535, -0.339], [-1.725, -0.126, 0.908], [-2.154, 1.24, 1.747], [-2.914, -0.808, 0.841], [-0.701, -0.956, 1.913], [-0.266, 1.71, -0.324], [1.449, 1.338, -0.024], [5.041, -0.835, -1.314], [3.961, 0.016, -2.47], [3.551, -1.625, -1.78], [1.772, 0.751, -1.829], [1.221, -1.553, -1.688], [1.143, -1.489, -0.032], [-0.595, -0.347, -2.313], [-1.053, -1.621, -1.139], [-1.983, 0.779, -0.888], [-2.686, 0.851, 2.778], [-1.185, 1.735, 2.317], [-2.723, 1.827, 1.355], [-2.748, -1.762, 0.092], [-3.406, -1.214, 1.638], [-3.634, -0.216, 0.25], [-1.203, -1.052, 2.788], [-0.599, -1.767, 1.299], [0.163, -0.315, 2.011], [-0.584, 2.456, 0.388], [-0.202, 2.038, -1.279], [1.363, 0.89, 0.999], [1.863, 2.159, -0.067]],
 "forces": [[0.213, 1.939, 3.148], [-1.682, -0.842, -3.097], [4.134, -2.516, 5.816], [-2.255, 5.713, -5.554], [-0.88, 0.307, 2.809], [-5.068, -6.318, -1.971], [5.516, 5.997, 5.173], [8.251, -8.458, 9.331], [-2.883, -3.878, -7.145], [-0.804, 4.302, -3.572], [5.188, 0.409, 3.065], [-9.23, -7.608, 3.037], [-0.41, 0.158, -0.284], [0.031, -0.195, -0.685], [-0.585, -0.925, -0.642], [0.418, 1.424, -5.32], [1.66, -2.237, -2.036], [0.576, -2.716, 5.21], [0.614, -0.166, -0.164], [0.264, 1.259, -0.194], [0.508, 0.122, 0.093], [0.825, 0.747, -2.486], [-2.279, -0.815, -1.943], [-6.202, 6.827, -4.914], [-0.542, 1.703, 1.595], [-0.653, -0.6, 2.577], [-0.18, -0.176, 0.271], [-1.283, -0.799, 2.554], [0.976, -2.671, -0.58], [0.421, -0.44, 0.175], [0.031, 0.254, -0.135], [-0.078, 1.634, -2.884], [0.708, 0.784, -0.664], [4.682, 7.787, -0.585]]}

Bond to hydrogen, length, relaxed length, force on H away from its neighbour:
C1–H13 1.103 1.087 -0.495
C1–H14 1.074 1.096 0.393
C1–H15 1.055 1.091 1.156
C3–H16 0.977 1.102 5.366
C4–H17 1.014 1.091 3.213
C4–H18 0.962 1.090 5.892
C5–H19 1.088 1.095 0.029
C5–H20 1.133 1.091 -1.223
C6–H21 1.127 1.097 -0.449
C8–H22 1.224 1.091 -2.691
C8–H23 1.228 1.090 -3.028
C8–H24 0.907 1.090 10.437
C9–H25 1.224 1.090 -2.376
C9–H26 1.021 1.091 2.565
C9–H27 1.104 1.092 -0.122
C10–H28 1.013 1.091 2.917
C10–H29 1.022 1.089 2.565
C10–H30 1.080 1.090 0.092
C11–H31 1.079 1.089 0.077
C11–H32 1.012 1.095 3.247
C12–H33 1.120 1.092 -0.974
C12–H34 0.920 1.092 9.079

**COC[C@@H]1C[C@H]1C#N**

Energy above the relaxed shape: 1.356 eV

{"atoms": ["C", "O", "C", "C", "C", "C", "C", "N", "H", "H", "H", "H", "H", "H", "H", "H", "H"],
 "positions": [[1.255, 2.284, 0.452], [0.823, 1.103, 0.023], [-0.254, 0.662, 0.789], [-0.747, -0.723, 0.325], [0.375, -1.823, 0.143], [-0.443, -1.195, -1.023], [-1.505, -2.023, -1.643], [-2.273, -2.711, -2.202], [2.1, 2.578, -0.267], [0.419, 3.034, 0.152], [1.467, 2.516, 1.49], [-1.164, 1.358, 0.387], [-0.218, 0.815, 1.789], [-1.604, -1.088, 0.889], [0.126, -2.784, 0.366], [1.355, -1.379, 0.156], [0.047, -0.517, -1.678]],
 "forces": [[0.219, 5.196, -2.914], [0.193, -3.702, 0.858], [-4.365, 0.519, -5.827], [2.21, -0.285, 2.476], [-1.24, 4.293, -1.696], [-1.334, -1.496, -0.079], [0.223, -0.439, -0.756], [0.914, 0.983, 0.915], [-0.813, -0.321, 1.539], [1.094, -0.49, 0.706], [0.301, -0.844, 0.358], [1.522, -1.024, 1.254], [0.744, 0.115, 3.16], [-0.038, 0.207, -0.542], [-0.2, -2.416, 0.733], [0.25, -0.576, 0.258], [0.32, 0.28, -0.444]]}

Bond to hydrogen, length, relaxed length, force on H away from its neighbour:
C1–H9 1.148 1.084 -1.645
C1–H10 1.162 1.094 -1.285
C1–H11 1.085 1.094 0.221
C3–H12 1.214 1.097 -2.143
C3–H13 1.012 1.097 3.166
C4–H14 1.089 1.080 -0.320
C5–H15 1.017 1.078 2.492
C5–H16 1.076 1.079 -0.007
C6–H17 1.062 1.079 0.600

**CSC(=O)C(=O)F**

Energy above the relaxed shape: 1.400 eV

{"atoms": ["C", "S", "C", "O", "C", "O", "F", "H", "H", "H"],
 "positions": [[-1.555, 0.616, 0.439], [-0.051, 1.017, 0.583], [0.566, -0.442, -0.31], [-0.041, -1.331, -0.832], [2.085, -0.449, -0.461], [2.726, -1.355, -0.994], [2.71, 0.561, 0.174], [-2.001, -0.336, 1.012], [-2.03, 0.627, -0.589], [-2.212, 1.411, 0.974]],
 "forces": [[-11.259, -1.674, 0.792], [7.269, 0.061, -0.14], [1.089, 1.08, -0.057], [-0.714, 0.302, 0.403], [2.623, -3.037, -0.952], [-2.061, 3.092, 1.533], [-0.449, -0.244, -0.378], [1.473, 1.608, -1.369], [0.856, -0.305, 0.923], [1.171, -0.882, -0.755]]}

Bond to hydrogen, length, relaxed length, force on H away from its neighbour:
C1–H8 1.197 1.085 -2.482
C1–H9 1.132 1.085 -1.200
C1–H10 1.162 1.086 -1.613

**c1csc([C@@H]2CCCO2)c1**

Energy above the relaxed shape: 4.485 eV

{"atoms": ["C", "C", "S", "C", "C", "C", "C", "C", "O", "C", "H", "H", "H", "H", "H", "H", "H", "H", "H", "H"],
 "positions": [[2.636, -1.181, -0.721], [2.048, -2.397, 0.098], [0.788, -2.016, 1.009], [0.749, -0.379, 0.654], [-0.237, 0.579, 1.154], [-1.871, 0.075, 0.928], [-1.905, 0.405, -0.674], [-1.171, 1.843, -0.853], [-0.288, 1.886, 0.32], [1.816, -0.055, -0.303], [3.413, -1.214, -1.202], [2.608, -3.371, 0.196], [-0.118, 0.79, 2.068], [-1.855, -0.958, 1.158], [-2.365, 0.716, 1.522], [-2.907, 0.637, -0.861], [-1.505, -0.33, -1.246], [-1.806, 2.724, -0.654], [-0.635, 1.738, -1.659], [1.957, 0.833, -0.745]],
 "forces": [[-12.066, -1.882, 9.592], [5.441, 1.264, -4.056], [-1.895, 0.17, 1.665], [2.852, 1.222, -3.061], [-4.787, -0.119, -8.627], [6.324, -0.076, -4.389], [-1.048, 3.958, 4.343], [-2.57, -2.713, 7.112], [1.05, -1.541, 1.412], [-0.786, -5.092, 1.679], [7.988, -0.3, -5.23], [-1.084, 1.166, -0.201], [1.027, 2.285, 6.808], [-0.697, -0.932, 0.25], [-2.283, 1.889, 1.835], [-1.675, -0.383, -0.929], [1.142, -2.084, -1.592], [0.114, -0.604, -1.024], [2.819, 0.466, -4.579], [0.135, 3.305, -1.006]]}

Bond to hydrogen, length, relaxed length, force on H away from its neighbour:
C1–H11 0.914 1.078 9.549
C2–H12 1.128 1.077 -1.563
C5–H13 0.946 1.091 7.220
C6–H14 1.058 1.087 0.953
C6–H15 1.004 1.090 3.415
C7–H16 1.045 1.087 1.687
C7–H17 1.014 1.090 2.860
C8–H18 1.104 1.089 -0.732
C8–H19 0.974 1.090 5.292
C10–H20 1.002 1.079 3.392

**CC(=O)NCC(=O)OC(=O)Cc1ccncc1**

Energy above the relaxed shape: 2.005 eV

{"atoms": ["C", "C", "O", "N", "C", "C", "O", "O", "C", "O", "C", "C", "C", "C", "N", "C", "C", "H", "H", "H", "H", "H", "H", "H", "H", "H", "H", "H", "H"],
 "positions": [[-0.386, -1.903, 1.524], [0.857, -1.859, 0.689], [1.206, -2.725, -0.011], [1.6, -0.762, 0.933], [2.881, -0.746, 0.243], [2.848, -0.476, -1.256], [3.653, -0.825, -1.998], [1.568, 0.068, -1.729], [1.129, 1.155, -1.245], [1.773, 1.83, -0.537], [-0.265, 1.631, -1.771], [-1.174, 1.157, -0.709], [-1.31, 1.844, 0.505], [-2.275, 1.552, 1.402], [-3.26, 0.537, 1.225], [-3.18, -0.095, 0.107], [-2.205, 0.153, -0.938], [-1.187, -2.462, 0.935], [-0.244, -2.421, 2.449], [-0.812, -0.922, 1.832], [1.312, 0.058, 1.381], [3.483, -1.721, 0.403], [3.459, 0.204, 0.628], [-0.125, 2.592, -2.057], [-0.415, 0.978, -2.66], [-0.681, 2.624, 0.753], [-2.325, 1.979, 2.298], [-3.818, -0.95, -0.069], [-2.19, -0.407, -1.9]],
 "forces": [[-2.493, -0.038, -0.925], [-2.285, 2.586, 3.534], [1.334, -3.046, -2.782], [2.628, -0.655, -1.69], [1.633, 1.583, 1.177], [-2.891, -0.254, 2.41], [1.797, -0.256, -2.22], [1.196, -3.561, -1.814], [-2.2, 1.947, -1.569], [1.835, 2.436, 2.854], [1.903, -5.944, -0.14], [-4.176, -0.552, -0.215], [-0.228, -0.871, -0.616], [-2.286, -4.003, -2.706], [1.747, 2.399, 1.426], [1.568, -1.072, -2.838], [1.582, 1.244, 0.545], [1.031, 0.734, 0.856], [0.414, -0.583, 0.408], [0.443, -0.419, -0.54], [-0.688, 0.825, 0.648], [-1.049, 1.76, -0.253], [-0.821, -2.047, -0.432], [-0.3, 3.097, -0.224], [-0.214, 0.735, 0.337], [1.447, 1.46, 0.293], [-0.239, 1.978, 3.381], [-0.459, 0.128, 0.12], [-0.232, 0.388, 0.976]]}

Bond to hydrogen, length, relaxed length, force on H away from its neighbour:
C1–H18 1.141 1.085 -1.526
C1–H19 1.070 1.090 0.690
C1–H20 1.113 1.088 -0.688
N4–H21 0.978 1.003 1.191
C5–H22 1.157 1.088 -2.064
C5–H23 1.177 1.087 -2.197
C11–H24 1.012 1.089 2.962
C11–H25 1.113 1.086 -0.671
C13–H26 1.032 1.081 2.055
C14–H27 0.994 1.084 3.910
C16–H28 1.081 1.082 0.150
C17–H29 1.113 1.082 -1.042

**O=C[C@@H]1NC(=O)[C@@H]1CF**

Energy above the relaxed shape: 1.175 eV

{"atoms": ["O", "C", "C", "N", "C", "O", "C", "C", "F", "H", "H", "H", "H", "H", "H"],
 "positions": [[1.855, 0.918, -1.518], [1.639, 0.626, -0.521], [0.328, 0.988, 0.137], [0.191, 0.6, 1.536], [-0.896, -0.217, 1.35], [-1.588, -0.848, 2.098], [-0.868, 0.03, -0.172], [-0.607, -1.17, -1.035], [0.506, -1.843, -0.549], [2.343, 0.035, 0.086], [0.103, 2.034, -0.076], [0.573, 0.993, 2.379], [-1.758, 0.555, -0.517], [-0.397, -0.884, -2.064], [-1.453, -1.855, -1.0]],
 "forces": [[3.982, 5.265, -18.056], [-3.519, -4.937, 16.662], [-0.499, -0.061, 0.63], [-0.132, 0.006, -0.006], [0.044, 0.016, 0.037], [-0.024, -0.018, 0.004], [0.026, 0.088, 0.016], [-0.014, -0.009, 0.051], [0.012, -0.008, -0.028], [0.121, -0.31, 0.69], [0.007, 0.012, 0.002], [0.003, -0.01, 0.027], [-0.003, -0.019, 0.005], [-0.006, -0.014, -0.021], [0.0, -0.002, -0.014]]}

Bond to hydrogen, length, relaxed length, force on H away from its neighbour:
C2–H10 1.102 1.102 0.624
C3–H11 1.091 1.091 0.010
N4–H12 1.005 1.005 0.020
C7–H13 1.089 1.089 -0.008
C8–H14 1.088 1.088 0.015
C8–H15 1.089 1.089 0.001

**O=P(O)(O)O[P@@](=O)(O)OCCF**

Energy above the relaxed shape: 1.029 eV

{"atoms": ["O", "P", "O", "O", "O", "P", "O", "O", "O", "C", "C", "F", "H", "H", "H", "H", "H", "H", "H"],
 "positions": [[2.681, 0.305, 1.316], [2.585, -0.4, -0.003], [3.465, 0.019, -1.191], [2.854, -2.014, 0.038], [1.049, -0.347, -0.574], [-0.076, -0.811, 0.439], [0.144, -2.262, 0.941], [-0.179, 0.298, 1.51], [-1.403, -0.733, -0.395], [-1.829, 0.52, -0.935], [-2.976, 1.063, -0.111], [-3.444, 2.215, -0.552], [3.871, 0.837, -0.863], [2.044, -2.495, 0.436], [0.717, 0.472, 1.812], [-1.069, 1.301, -0.918], [-2.201, 0.438, -1.965], [-2.689, 1.289, 0.987], [-3.757, 0.378, 0.002]],
 "forces": [[-0.127, -0.539, -2.347], [-1.218, -3.758, 2.685], [0.49, 1.15, 0.196], [-1.499, 1.61, 0.466], [1.224, 0.539, 0.044], [-0.996, -5.627, 0.904], [-0.108, 4.349, -1.47], [-0.337, 0.336, 0.017], [0.324, 0.57, -0.084], [-0.773, 1.282, -0.166], [1.663, -0.578, 4.006], [-0.673, 2.008, -1.707], [0.379, 0.092, -0.673], [1.183, 1.069, -0.587], [0.667, 0.417, 0.537], [0.422, -0.352, -0.093], [0.437, -0.567, 0.229], [0.248, -0.688, -1.601], [-1.305, -1.313, -0.355]]}

Bond to hydrogen, length, relaxed length, force on H away from its neighbour:
O3–H13 0.970 0.962 0.009
O4–H14 1.023 0.977 -1.668
O8–H15 0.961 0.977 0.866
C10–H16 1.090 1.089 0.041
C10–H17 1.098 1.086 -0.320
C11–H18 1.157 1.088 -1.592
C11–H19 1.045 1.089 1.798

**C=Cc1cccc(CF)c1**

Energy above the relaxed shape: 2.737 eV

{"atoms": ["C", "C", "C", "C", "C", "C", "C", "C", "F", "C", "H", "H", "H", "H", "H", "H", "H", "H", "H"],
 "positions": [[-2.898, -0.361, 1.109], [-1.85, 0.577, 1.55], [-0.6, 0.492, 0.702], [0.407, 1.372, 1.195], [1.64, 1.473, 0.402], [1.976, 0.469, -0.484], [0.825, -0.438, -0.93], [1.229, -1.356, -1.975], [0.217, -2.213, -2.222], [-0.278, -0.602, -0.324], [-3.863, -0.225, 1.712], [-2.877, -1.237, 0.446], [-1.985, 1.322, 2.236], [0.163, 2.08, 2.002], [2.454, 2.032, 0.846], [2.955, 0.432, -0.917], [1.494, -0.76, -2.918], [2.172, -2.045, -1.726], [-1.045, -1.228, -0.561]],
 "forces": [[0.491, 3.396, 3.854], [-1.732, -6.667, -6.437], [1.052, 0.01, 2.593], [-0.313, -0.49, -3.146], [0.137, -1.696, 2.186], [-3.803, 0.338, -0.169], [7.811, 1.095, -0.906], [2.984, -1.102, -1.803], [-0.837, -0.884, -0.788], [-3.826, 5.172, 5.255], [1.279, -0.496, -1.115], [0.502, 0.864, 0.197], [-0.444, 1.621, 1.586], [0.28, -0.412, -0.549], [-0.032, 0.502, -0.314], [0.143, -0.218, -0.395], [-0.405, -0.987, 1.044], [-1.764, 1.707, -0.268], [-1.524, -1.753, -0.824]]}

Bond to hydrogen, length, relaxed length, force on H away from its neighbour:
C1–H11 1.146 1.079 -1.723
C1–H12 1.099 1.081 -0.798
C2–H13 1.022 1.084 2.306
C4–H14 1.101 1.082 -0.729
C5–H15 1.083 1.081 0.106
C6–H16 1.071 1.083 0.298
C8–H17 1.147 1.089 -1.465
C8–H18 1.194 1.091 -2.434
C10–H19 1.018 1.080 2.418